Electron affinities of radicals (computed, gas phase, 298.15 K, ±2 kJ/mol)

radical: anion, electron affinity (kJ/mol)
CCC=NC[CH]C(C)=O: CCC=NC[CH-]C(C)=O, 188
[CH2]C(=O)CCN=CCC: [CH2-]C(=O)CCN=CCC, 193
CCCN=C[CH]C(=O)O: CCCN=C[CH-]C(=O)O, 242
CCCN=CCC([O])=O: CCCN=CCC(=O)[O-], 349
CN(C)CN=CCC[O]: CN(C)CN=CCC[O-], 213
CN=CB([O])O: CN=CB([O-])O, 292